## Computed reaction thermochemistry (isolated molecules, 298.15 K, ±2 to 4 kJ/mol)

reaction	heat of reaction (kJ/mol)	Gibbs energy of reaction (kJ/mol)
C#CCC(CC=O)C(F)F + hydrogen, [H][H] = C=CCC(CC=O)C(F)F	-168	-132
C#CCC(CC=O)C(F)F + hydroxylamine, NO = C#CCC(CC=NO)C(F)F + water, O	-51	-46
C#CCC(CC=O)C(F)F + methylamine, CN = C#CCC(CC=NC)C(F)F + water, O	-23	-17
C#CCC(CC=O)C(F)F + hydrogen cyanide, C#N = C#CCC(CC(O)C#N)C(F)F	-46	2
C#CCC(CC=O)C[N+](=O)[O-] + hydrogen, [H][H] = C=CCC(CC=O)C[N+](=O)[O-]	-169	-131
C#CCC(CC=O)C[N+](=O)[O-] + methane, C = C#CCC(C)CC=O + nitromethane, C[N+](=O)[O-]	16	5
C#CCC(CC=O)C[N+](=O)[O-] + water, O = C#CCC(CC(O)O)C[N+](=O)[O-]	-32	21
C#CCC(CC=O)C[N+](=O)[O-] + methylamine, CN = C#CCC(CC=NC)C[N+](=O)[O-] + water, O	-21	-14
C=C(C)C(C)CC=O + hydrogen chloride, Cl = CC(CC=O)C(C)(C)Cl	-71	-22
C=C(C)C(C)CC=O + bromine, BrBr = CC(CC=O)C(C)(Br)CBr	-121	-69
C=C(C)C(C)CC=O + hydrogen cyanide, C#N = C=C(C)C(C)CC(O)C#N	-57	-10
C=C(C)C(C)CC=O + methane, C = C=C(C)CC + propanal, CCC=O	12	3
C=C(C)C(CC=O)C[Si](C)(C)C + hydrogen, [H][H] = CC(C)C(CC=O)C[Si](C)(C)C	-111	-73
C=C(C)C(CC=O)C[Si](C)(C)C + hydrogen peroxide, OO = C=C(C)C(CC(=O)O)C[Si](C)(C)C + water, O	-373	-366
C=C(C)C(CC=O)C[Si](C)(C)C + hydrogen cyanide, C#N = C=C(C)C(CC(O)C#N)C[Si](C)(C)C	-60	-11
C=C(C)C(CC=O)C[Si](C)(C)C + hydroxylamine, NO = C=C(C)C(CC=NO)C[Si](C)(C)C + water, O	-52	-43
C=C(C)CC(CC=O)OC(F)(F)F + methanol, CO = C=C(C)CC(CC(O)OC)OC(F)(F)F	-43	14
C=C(C)CC(CC=O)OC(F)(F)F + chlorine, ClCl = C=C(C)C(Cl)C(CC=O)OC(F)(F)F + hydrogen chloride, Cl	-112	-109
C=C(C)CC(CC=O)OC(F)(F)F + hydroxylamine, NO = C=C(C)CC(CC=NO)OC(F)(F)F + water, O	-57	-49
C=C(C)CC(CC=O)OC(F)(F)F + hydrogen chloride, Cl = CC(C)(Cl)CC(CC=O)OC(F)(F)F	-66	-17
C=C(C)CC(CC=O)c1ccc(OC)cc1 + hydroxylamine, NO = C=C(C)CC(CC=NO)c1ccc(OC)cc1 + water, O	-55	-48
C=C(C)CC(CC=O)c1ccc(OC)cc1 + water, O = COc1ccc(C(CC=O)CC(C)(C)O)cc1	-56	-6
C=C(C)CC(CC=O)c1ccc(OC)cc1 + nitric acid, O[N+](=O)[O-] = C=C(C)CC(CC=O)c1ccc(OC)c([N+](=O)[O-])c1 + water, O	-106	-99
C=C(C)CC(CC=O)c1ccc(OC)cc1 + bromine, BrBr = COc1ccc(C(CC=O)CC(C)(Br)CBr)cc1	-116	-63
C=CC(C)CC=O + hydrogen, [H][H] = C=CC(C)CCO	-72	-34
C=CC(C)CC=O + chlorine, ClCl = C=CC(CCl)CC=O + hydrogen chloride, Cl	-121	-119
C=CC(C)CC=O + chlorine, ClCl = C=CC(C)(Cl)CC=O + hydrogen chloride, Cl	-128	-124
C=CC(C)CC=O + methanol, CO = C=CC(C)CC(O)OC	-47	7
C=CCC(CC=C)CC=O + hydrogen cyanide, C#N = C=CCC(CC=C)CC(O)C#N	-54	-7
C=CCC(CC=C)CC=O + 1,3-butadiene, C=CC=C = C=CCC(CC=O)CC1CC=CCC1	-164	-102
C=CCC(CC=C)CC=O + hydrogen, [H][H] = C=CCC(CC=O)CCC	-124	-90
C=CCC(CC=C)CC=O + hydrogen, [H][H] = C=CCC(CC=C)CCO	-67	-32